# Dissociation curves, computed (isolated molecules, molecules kept rigid in the shapes that they have in contact, zero with the same shapes far apart, ±0.1 kcal/mol)

## C[C@@](N)(O)F and benzene, c1ccccc1, H···C

distance (Å): interaction energy (kcal/mol)
2.05: -2.9
2.25: -5.2
2.45: -5.8
2.65: -5.5
2.85: -4.8
3.15: -3.8
3.45: -2.9
3.95: -1.8
4.45: -1.2
5.45: -0.5
6.45: -0.3
8.45: -0.1

## C=CCSC=C and ethanol, CCO, S···H

2.09: -2.6
2.29: -5.0
2.49: -5.6
2.69: -5.3
2.89: -4.6
3.19: -3.6
3.49: -2.6
3.99: -1.6
4.49: -0.9
5.49: -0.4
6.49: -0.2
8.49: 0.0

## CBN and benzonitrile, N#Cc1ccccc1, B···C

3.22: -2.6
3.42: -4.3
3.62: -4.6
3.82: -4.4
4.02: -3.9
4.32: -3.1
4.62: -2.4
5.12: -1.5
5.62: -1.0
6.62: -0.5
7.62: -0.3
9.62: -0.1

## hydrogen bromide, Br and ethylene glycol, OCCO, Br···O

2.82: -2.8
3.02: -6.3
3.22: -7.0
3.42: -6.6
3.62: -5.7
3.92: -4.3
4.22: -3.1
4.72: -1.8
5.22: -1.1
6.22: -0.4
7.22: -0.2
9.22: -0.1

## CS[C@@H](C)N=O and benzene, c1ccccc1, S···C

3.50: -2.1
3.70: -3.6
3.90: -3.9
4.10: -3.7
4.30: -3.3
4.60: -2.6
4.90: -2.0
5.40: -1.2
5.90: -0.8
6.90: -0.3
7.90: -0.2
9.90: -0.1

## CC(C)C[SiH3] and furan, c1ccoc1, C···C

3.21: -1.4
3.41: -3.0
3.61: -3.3
3.81: -3.1
4.01: -2.7
4.31: -2.1
4.61: -1.5
5.11: -0.9
5.61: -0.5
6.61: -0.2
7.61: -0.1
9.61: 0.0